## Bond strengths (computed, gas phase, 298.15 K, ±2 kJ/mol)

### CC#CC1C=C1C(N)=O

bond: radicals formed; bond dissociation enthalpy (kJ/mol)
- C-C: [C]#CC + NC(=O)C1=C[CH]1; 523.7
- C-C: [CH3] (methyl radical) + [C]#CC1C=C1C(N)=O; 516.1
- N-H: CC#CC1C=C1C([NH])=O + [H] (hydrogen atom); 477.4
- C-H: CC#CC1[C]=C1C(N)=O + [H] (hydrogen atom); 451.6
- C-C: CC#CC1[C]=C1 + N[C]=O; 398.4
- C-N: CC#CC1C=C1[C]=O + [NH2] (amino radical); 394.9
- C-H: CC#C[C]1C=C1C(N)=O + [H] (hydrogen atom); 386.6
- C-H: [CH2]C#CC1C=C1C(N)=O + [H] (hydrogen atom); 376.5

### CC#CC1C=C1Cl

- C-C: [C]#CC + ClC1=C[CH]1; 521.8
- C-C: [CH3] (methyl radical) + [C]#CC1C=C1Cl; 520.9
- C-H: CC#CC1[C]=C1Cl + [H] (hydrogen atom); 457.1
- C-H: CC#C[C]1C=C1Cl + [H] (hydrogen atom); 379.6
- C-H: [CH2]C#CC1C=C1Cl + [H] (hydrogen atom); 376.8
- C-Cl: CC#CC1[C]=C1 + [Cl] (chlorine atom); 373.8

### CC#CC1C=C1S(C)=O

- C-C: [CH3] (methyl radical) + [C]#CC1C=C1S(C)=O; 518.1
- C-C: [C]#CC + CS(=O)C1=C[CH]1; 499.6
- C-H: CC#CC1[C]=C1S(C)=O + [H] (hydrogen atom); 460.2
- C-H: [CH2]S(=O)C1=CC1C#CC + [H] (hydrogen atom); 429.2
- C-H: CC#C[C]1C=C1S(C)=O + [H] (hydrogen atom); 377.0
- C-H: [CH2]C#CC1C=C1S(C)=O + [H] (hydrogen atom); 376.9
- C-S: CC#CC1[C]=C1 + C[S]=O; 250.2
- C-S: CC#CC1C=C1[S]=O + [CH3] (methyl radical); 214.6

### CC(=O)C1=CC1

- C-H: CC(=O)C1=[C]C1 + [H] (hydrogen atom); 453.8
- C-H: [CH2]C(=O)C1=CC1 + [H] (hydrogen atom); 401.4
- C-C: C[C]=O (acetyl radical) + [C]1=CC1; 391.0
- C-H: CC(=O)C1=C[CH]1 + [H] (hydrogen atom); 384.0
- C-C: [CH3] (methyl radical) + O=[C]C1=CC1; 332.7

### CC(=O)C1=CC1C(F)F

- C-F: CC(=O)C1=CC1[CH]F + [F] (fluorine atom); 496.8
- C-H: CC(=O)C1=[C]C1C(F)F + [H] (hydrogen atom); 464.5
- C-H: CC(=O)C1=CC1[C](F)F + [H] (hydrogen atom); 420.7
- C-H: CC(=O)C1=C[C]1C(F)F + [H] (hydrogen atom); 408.7
- C-H: [CH2]C(=O)C1=CC1C(F)F + [H] (hydrogen atom); 399.6
- C-C: C[C]=O (acetyl radical) + FC(F)C1[C]=C1; 396.1
- C-C: CC(=O)C1=C[CH]1 + F[CH]F; 367.2
- C-C: [CH3] (methyl radical) + O=[C]C1=CC1C(F)F; 363.9

### CC(=O)C1=CC1P(C)C

- C-H: CC(=O)C1=[C]C1P(C)C + [H] (hydrogen atom); 450.4
- C-H: [CH2]P(C)C1C=C1C(C)=O + [H] (hydrogen atom); 408.5
- C-H: [CH2]C(=O)C1=CC1P(C)C + [H] (hydrogen atom); 401.5
- C-C: C[C]=O (acetyl radical) + CP(C)C1[C]=C1; 388.3
- C-H: CC(=O)C1=C[C]1P(C)C + [H] (hydrogen atom); 353.3
- C-C: [CH3] (methyl radical) + CP(C)C1C=C1[C]=O; 332.9
- C-P: C[P]C1C=C1C(C)=O + [CH3] (methyl radical); 310.0
- C-P: CC(=O)C1=C[CH]1 + C[P]C; 275.2

### CC(=O)C1C=C1C1CCC1

- C-H: CC(=O)C1[C]=C1C1CCC1 + [H] (hydrogen atom); 456.1
- C-C: CC(=O)C1[C]=C1 + [CH]1CCC1; 436.1
- C-H: CC(=O)C1C=C1C1[CH]CC1 + [H] (hydrogen atom); 422.8
- C-H: CC(=O)C1C=C1C1C[CH]C1 + [H] (hydrogen atom); 419.1
- C-H: [CH2]C(=O)C1C=C1C1CCC1 + [H] (hydrogen atom); 402.5
- C-H: CC(=O)[C]1C=C1C1CCC1 + [H] (hydrogen atom); 381.6
- C-C: C[C]=O (acetyl radical) + [CH]1C=C1C1CCC1; 364.4
- C-H: CC(=O)C1C=C1[C]1CCC1 + [H] (hydrogen atom); 358.9
- C-C: [CH3] (methyl radical) + O=[C]C1C=C1C1CCC1; 352.9

### CC(=O)C1C=C1c1ccc(Cl)cc1

- C-C: CC(=O)C1[C]=C1 + Clc1cc[c]cc1; 500.5
- C-H: CC(=O)C1C=C1c1c[c]c(Cl)cc1 + [H] (hydrogen atom); 480.3
- C-H: CC(=O)C1C=C1c1[c]cc(Cl)cc1 + [H] (hydrogen atom); 479.1
- C-H: CC(=O)C1[C]=C1c1ccc(Cl)cc1 + [H] (hydrogen atom); 458.8
- C-Cl: CC(=O)C1C=C1c1cc[c]cc1 + [Cl] (chlorine atom); 405.1
- C-H: [CH2]C(=O)C1C=C1c1ccc(Cl)cc1 + [H] (hydrogen atom); 404.1
- C-H: CC(=O)[C]1C=C1c1ccc(Cl)cc1 + [H] (hydrogen atom); 379.6
- C-C: C[C]=O (acetyl radical) + Clc1ccc(C2=C[CH]2)cc1; 359.7
- C-C: [CH3] (methyl radical) + O=[C]C1C=C1c1ccc(Cl)cc1; 355.4